# Acidities of OCCCCCc1ccc(C(F)(F)F)cc1, calculated (gas phase, 298.15 K, from a machine-learned potential, ±0.6 kcal/mol)

ion formed	atom	deprotonation enthalpy (kcal/mol)
[O-]CCCCCc1ccc(C(F)(F)F)cc1	O	363.2